Geometry of COc1ccc(CC(N)(O)O)cc1, C9H13NO3 (computed, isolated molecules, Å, at the energy minimum)

26
C9H13NO3
H -0.6858 -1.0037 1.9372
H 2.8765 -2.3914 -2.2687
C -1.9464 0.5839 2.0218
C 0.6728 -0.8679 -1.5921
N -1.5771 -0.7736 2.3609
C -0.5242 -0.5083 -0.9689
H -2.1044 2.0224 0.4739
C 1.7394 1.0176 -0.5368
H 2.6334 1.6051 -0.3836
H -1.4073 -1.1072 -1.1537
C 1.8103 -0.1000 -1.3721
H 4.1487 -1.4976 -3.1283
O 3.0282 -0.3505 -1.9238
H 0.5010 2.2221 0.7184
H -2.7370 0.4343 0.0571
C -0.6136 0.5983 -0.1345
H -2.2689 -1.4137 1.9937
C 0.5446 1.3588 0.0697
H -0.8025 0.9824 3.4983
O -3.2723 0.7845 2.4244
H 0.6954 -1.7312 -2.2387
H -3.3210 0.5602 3.3583
H 2.4566 -1.3490 -3.6502
O -1.0564 1.4359 2.6887
C 3.1187 -1.4637 -2.7901
C -1.9086 0.9522 0.5389

Rotational constants (GHz): 2.268, 0.365, 0.347